**Electron affinities of radicals (calculated, isolated molecules, 298.15 K, ±2 kJ/mol)**

| radical | anion | electron affinity (kJ/mol) |
| --- | --- | --- |
| CC1COCC(C(C)(C)[O])C1 | CC1COCC(C(C)(C)[O-])C1 | 216 |
| CC1CS[C](C#N)C1 | CC1CS[C-](C#N)C1 | 134 |
| CC1CSC(C[NH])C1 | CC1CSC(C[NH-])C1 | 101 |
| CC1CS[C]1S(N)(=O)=O | CC1CS[C-]1S(N)(=O)=O | 173 |
| CC1CSC1S([NH])(=O)=O | CC1CSC1S([NH-])(=O)=O | 335 |
| CC1CSCC(OCO[CH]S(C)(=O)=O)C1 | CC1CSCC(OCO[CH-]S(C)(=O)=O)C1 | 190 |
| [CH2]S(=O)(=O)COCOC1CSCC(C)C1 | [CH2-]S(=O)(=O)COCOC1CSCC(C)C1 | 246 |
| CC1CSC[C]1C(N)=O | CC1CSC[C-]1C(N)=O | 163 |
| CC1CSCC1C([NH])=O | CC1CSCC1C([NH-])=O | 308 |
| CC1CSCCC1C(N)[N]c1nc(C(=O)O)no1 | CC1CSCCC1C(N)[N-]c1nc(C(=O)O)no1 | 357 |
| CC1CSCCC1C(N)Nc1nc(C([O])=O)no1 | CC1CSCCC1C(N)Nc1nc(C(=O)[O-])no1 | 386 |
| CC1CSCCC[C]1C(=O)O | CC1CSCCC[C-]1C(=O)O | 166 |
| CC1CSCCCC1C([O])=O | CC1CSCCCC1C(=O)[O-] | 349 |